Molecules relaxed and distorted, computed positions (Å). Atoms in the order of the SMILES, hydrogens last

**C/C(=C/c1cccs1)CC#N**

Relaxed:
atom x y z
C1 -0.85 -2.01 1.94
C2 -0.54 -1.03 0.85
C3 -0.36 0.28 1.09
C4 0.01 1.30 0.12
C5 0.90 1.25 -0.92
C6 1.01 2.47 -1.63
C7 0.20 3.44 -1.12
S8 -0.69 2.88 0.22
C9 -0.46 -1.61 -0.54
C10 0.82 -2.28 -0.77
N11 1.85 -2.79 -0.94
H12 -0.90 -1.51 2.91
H13 -0.08 -2.78 1.98
H14 -1.80 -2.51 1.75
H15 -0.51 0.62 2.11
H16 1.50 0.37 -1.13
H17 1.66 2.62 -2.48
H18 0.07 4.46 -1.46
H19 -0.58 -0.83 -1.30
H20 -1.25 -2.35 -0.68

8.02 eV higher:
atom x y z
C1 -0.92 -1.70 2.01
C2 -0.52 -0.94 0.88
C3 -0.53 0.27 1.15
C4 0.03 1.19 0.12
C5 0.72 1.12 -0.96
C6 1.01 2.40 -1.51
C7 0.16 3.44 -1.28
S8 -0.83 3.14 0.14
C9 -0.49 -1.67 -0.55
C10 0.89 -2.20 -0.63
N11 1.80 -2.80 -0.90
H12 -0.66 -1.57 2.86
H13 0.00 -2.85 1.82
H14 -1.88 -2.50 1.70
H15 -0.66 0.56 1.96
H16 1.64 0.50 -1.06
H17 1.59 2.62 -2.52
H18 0.19 4.48 -1.50
H19 -0.44 -0.81 -1.36
H20 -1.28 -2.48 -0.55

**CO/C(Cc1ccc(OC)cc1)=N/CO**

2.23 eV higher:
atom x y z
C1 -1.72 -3.92 0.20
O2 -0.63 -3.25 0.63
C3 -0.13 -2.40 -0.27
C4 1.03 -1.57 0.30
C5 0.79 -0.06 0.65
C6 -0.29 0.24 1.56
C7 -0.58 1.43 1.75
C8 0.10 2.50 1.12
O9 -0.25 3.75 1.48
C10 0.40 4.91 0.83
C11 1.23 2.23 0.29
C12 1.42 0.90 -0.06
N13 -0.64 -2.23 -1.35
C14 -0.08 -1.32 -2.33
O15 -0.38 -1.73 -3.55
H16 -2.00 -4.55 1.08
H17 -2.58 -3.24 0.06
H18 -1.63 -4.49 -0.58
H19 1.50 -2.10 1.18
H20 1.91 -1.58 -0.40
H21 -0.81 -0.59 1.96
H22 -1.39 1.77 2.42
H23 1.53 4.87 1.09
H24 0.28 4.77 -0.27
H25 -0.02 5.83 1.21
H26 1.69 3.05 -0.31
H27 2.19 0.65 -0.69
H28 -0.49 -0.31 -2.21
H29 1.04 -1.23 -2.34
H30 -1.30 -2.14 -3.58

Relaxed:
atom x y z
C1 -1.78 -3.90 0.30
O2 -0.62 -3.16 0.70
C3 -0.11 -2.34 -0.24
C4 1.09 -1.59 0.30
C5 0.76 -0.15 0.59
C6 -0.27 0.18 1.48
C7 -0.59 1.49 1.75
C8 0.12 2.53 1.13
O9 -0.27 3.79 1.46
C10 0.43 4.85 0.84
C11 1.15 2.22 0.25
C12 1.45 0.89 -0.01
N13 -0.65 -2.24 -1.38
C14 -0.10 -1.33 -2.35
O15 -0.42 -1.76 -3.65
H16 -2.05 -4.50 1.16
H17 -2.59 -3.22 0.04
H18 -1.55 -4.53 -0.56
H19 1.42 -2.10 1.20
H20 1.89 -1.64 -0.43
H21 -0.83 -0.62 1.96
H22 -1.38 1.75 2.44
H23 1.49 4.83 1.10
H24 0.32 4.81 -0.24
H25 -0.02 5.76 1.22
H26 1.71 3.00 -0.24
H27 2.25 0.66 -0.71
H28 -0.51 -0.33 -2.16
H29 0.99 -1.26 -2.32
H30 -1.32 -2.10 -3.60

**O=CC[C@H](CCO)N=O**

Relaxed:
atom x y z
O1 0.45 -1.38 -1.80
C2 1.39 -0.97 -1.15
C3 1.31 -0.46 0.26
C4 -0.08 -0.43 0.85
C5 -0.85 0.87 0.63
C6 -1.16 1.16 -0.83
O7 -1.95 0.15 -1.42
N8 -0.12 -0.66 2.33
O9 0.95 -0.79 2.86
H10 2.40 -0.97 -1.59
H11 1.96 -1.11 0.86
H12 1.79 0.52 0.29
H13 -0.69 -1.25 0.46
H14 -0.27 1.70 1.05
H15 -1.79 0.81 1.18
H16 -1.72 2.09 -0.90
H17 -0.23 1.30 -1.40
H18 -1.37 -0.57 -1.66

3.28 eV higher:
atom x y z
O1 0.57 -1.43 -1.75
C2 1.49 -0.93 -0.98
C3 1.30 -0.49 0.33
C4 -0.03 -0.37 0.88
C5 -0.84 0.94 0.58
C6 -1.32 1.20 -0.82
O7 -1.87 0.20 -1.39
N8 -0.16 -0.71 2.35
O9 0.87 -0.66 2.84
H10 2.45 -0.82 -1.61
H11 2.01 -1.15 1.02
H12 1.69 0.54 0.29
H13 -0.62 -1.16 0.42
H14 -0.09 1.62 1.12
H15 -1.83 0.71 1.22
H16 -1.69 2.05 -0.80
H17 -0.29 1.27 -1.31
H18 -1.35 -0.54 -1.57

**C#CC=C=Cc1ccc(N)cc1**

Relaxed:
atom x y z
C1 4.46 -2.64 0.05
C2 3.26 -2.79 0.00
C3 1.85 -2.99 -0.08
C4 0.98 -2.22 0.53
C5 0.10 -1.45 1.12
C6 -0.50 -0.24 0.54
C7 -1.45 0.48 1.26
C8 -2.03 1.63 0.74
C9 -1.66 2.10 -0.52
N10 -2.27 3.22 -1.08
C11 -0.70 1.38 -1.25
C12 -0.13 0.24 -0.72
H13 5.51 -2.50 0.10
H14 1.50 -3.81 -0.69
H15 -0.23 -1.72 2.12
H16 -1.75 0.14 2.24
H17 -2.77 2.17 1.31
H18 -1.72 3.69 -1.77
H19 -2.65 3.87 -0.40
H20 -0.41 1.73 -2.23
H21 0.61 -0.30 -1.30

0.35 eV higher:
atom x y z
C1 4.46 -2.63 0.02
C2 3.27 -2.77 0.00
C3 1.87 -3.01 -0.07
C4 1.00 -2.19 0.51
C5 0.12 -1.48 1.11
C6 -0.52 -0.20 0.56
C7 -1.48 0.49 1.23
C8 -2.03 1.63 0.74
C9 -1.69 2.10 -0.50
N10 -2.27 3.23 -1.08
C11 -0.71 1.37 -1.24
C12 -0.12 0.24 -0.71
H13 5.54 -2.45 0.12
H14 1.53 -3.82 -0.70
H15 -0.22 -1.72 2.15
H16 -1.78 0.12 2.25
H17 -2.77 2.16 1.28
H18 -1.74 3.69 -1.79
H19 -2.66 3.87 -0.38
H20 -0.40 1.73 -2.25
H21 0.61 -0.34 -1.30

**CO/C(CC1CCC1)=N\CO**

Relaxed:
atom x y z
C1 -0.99 1.54 2.51
O2 -1.20 0.21 2.06
C3 -0.47 -0.28 1.01
C4 0.47 0.65 0.30
C5 1.14 0.02 -0.89
C6 0.31 -0.26 -2.16
C7 1.53 0.18 -3.00
C8 2.06 0.92 -1.75
N9 -0.60 -1.49 0.65
C10 -1.53 -2.32 1.40
O11 -2.86 -1.88 1.36
H12 -1.64 1.67 3.37
H13 0.04 1.69 2.81
H14 -1.26 2.27 1.74
H15 -0.08 1.54 -0.02
H16 1.22 1.01 1.01
H17 1.67 -0.88 -0.59
H18 -0.51 0.46 -2.25
H19 -0.08 -1.26 -2.29
H20 1.34 0.77 -3.90
H21 2.16 -0.67 -3.26
H22 3.13 0.90 -1.56
H23 1.71 1.96 -1.74
H24 -1.53 -3.31 0.94
H25 -1.17 -2.41 2.43
H26 -2.88 -1.03 1.81

1.94 eV higher:
atom x y z
C1 -0.99 1.53 2.50
O2 -1.22 0.23 2.08
C3 -0.51 -0.36 0.97
C4 0.43 0.73 0.34
C5 1.20 0.03 -0.92
C6 0.30 -0.22 -2.16
C7 1.56 0.24 -2.97
C8 2.04 0.98 -1.77
N9 -0.67 -1.45 0.61
C10 -1.55 -2.34 1.44
O11 -2.83 -1.88 1.35
H12 -1.59 1.66 3.39
H13 0.08 1.70 2.82
H14 -1.17 2.30 1.72
H15 -0.16 1.54 0.01
H16 1.20 1.08 1.07
H17 1.64 -0.89 -0.57
H18 -0.47 0.46 -2.21
H19 -0.06 -1.28 -2.32
H20 1.31 0.79 -3.93
H21 2.18 -0.63 -3.33
H22 3.16 0.90 -1.53
H23 1.70 1.86 -1.68
H24 -1.49 -3.22 0.95
H25 -1.18 -2.45 2.45
H26 -2.83 -1.03 1.88

**OC/C=C/OO**

0.60 eV higher:
atom x y z
O1 0.91 -1.07 2.03
C2 1.09 -1.05 0.58
C3 0.28 0.14 0.03
C4 -0.80 0.00 -0.73
O5 -1.56 0.96 -1.33
O6 -1.07 2.27 -0.96
H7 -0.01 -0.92 2.29
H8 0.53 -1.97 0.20
H9 2.02 -1.05 0.37
H10 0.65 1.12 0.28
H11 -1.23 -0.97 -0.99
H12 -0.68 2.54 -1.80

Relaxed:
atom x y z
O1 0.91 -1.07 2.03
C2 0.96 -1.05 0.61
C3 0.28 0.14 0.03
C4 -0.80 0.00 -0.73
O5 -1.56 0.96 -1.33
O6 -1.07 2.27 -0.96
H7 -0.01 -0.92 2.29
H8 0.53 -1.97 0.20
H9 2.02 -1.05 0.37
H10 0.65 1.12 0.28
H11 -1.23 -0.97 -0.99
H12 -0.68 2.54 -1.80